## Electron affinities of radicals, computed (isolated molecules, 298.15 K, from a machine-learned potential, ±0.5 kcal/mol)

radical,anion,electron affinity (kcal/mol)
[CH2]S(=O)(=O)OCCC1CC1,[CH2-]S(=O)(=O)OCCC1CC1,56.1